Vibrations, calculated (gas phase, harmonic)

C#CC[C@@H]1CN[C@@H]1C, C7H11N:

Harmonic vibrations (cm^-1): 78, 123, 148, 206, 237, 329, 352, 363, 498, 521, 641, 648, 665, 790, 854, 876, 929, 949, 976, 1011, 1021, 1086, 1094, 1142, 1161, 1189, 1219, 1246, 1284, 1324, 1345, 1374, 1391, 1394, 1421, 1483, 1493, 1507, 1525, 2174, 2987, 3024, 3037, 3045, 3087, 3092, 3108, 3109, 3129, 3465, 3529
Zero-point energy: 103.9 kcal/mol
Entropy at 298.15 K (vibrations below 60 cm^-1 counted as 60): 374.5 J/(mol K)
Rotational constants (GHz): 4.174, 1.290, 1.077

C#CC[C@@H]1CN[C@H]1C, C7H11N:

Harmonic vibrations (cm^-1): 71, 96, 160, 204, 248, 300, 334, 363, 455, 600, 641, 649, 662, 767, 804, 874, 921, 954, 964, 1016, 1054, 1087, 1106, 1147, 1160, 1184, 1230, 1268, 1296, 1317, 1353, 1376, 1382, 1407, 1426, 1477, 1492, 1503, 1524, 2174, 3008, 3029, 3031, 3037, 3073, 3076, 3098, 3105, 3120, 3464, 3526
Zero-point energy: 103.8 kcal/mol
Entropy at 298.15 K (vibrations below 60 cm^-1 counted as 60): 377.4 J/(mol K)
Rotational constants (GHz): 3.232, 1.408, 1.287

C#CC[C@@H]1NCO[C@](OCNO)(C(F)F)[C@@]1(C(F)(F)F)S(C)(=O)=O, C11H15F5N2O5S:

Harmonic vibrations (cm^-1): 42, 52, 73, 91, 96, 107, 114, 126, 134, 149, 163, 176, 182, 185, 204, 213, 227, 242, 253, 278, 284, 289, 291, 311, 319, 325, 345, 356, 369, 397, 409, 450, 498, 516, 528, 539, 555, 561, 568, 596, 609, 644, 651, 661, 695, 736, 751, 777, 817, 820, 843, 882, 914, 952, 974, 984, 991, 1003, 1006, 1034, 1052, 1078, 1087, 1111, 1120, 1134, 1154, 1162, 1167, 1178, 1182, 1204, 1238, 1260, 1271, 1281, 1319, 1338, 1347, 1352, 1365, 1378, 1394, 1401, 1417, 1429, 1441, 1448, 1454, 1465, 1489, 1490, 1504, 1527, 1546, 2183, 3045, 3071, 3093, 3100, 3109, 3150, 3152, 3155, 3166, 3176, 3231, 3464, 3501, 3551, 3755
Zero-point energy: 178.8 kcal/mol
Entropy at 298.15 K (vibrations below 60 cm^-1 counted as 60): 661.6 J/(mol K)
Rotational constants (GHz): 0.309, 0.226, 0.203

C#CCCC(C)(C)[C@@H](O)C(=O)n1nnc(S(C)(=O)=O)n1, C11H16N4O4S:

Harmonic vibrations (cm^-1): 13, 22, 47, 58, 73, 92, 111, 124, 144, 161, 170, 200, 208, 216, 224, 250, 264, 284, 296, 312, 318, 333, 340, 358, 396, 396, 420, 454, 472, 502, 514, 537, 568, 572, 649, 670, 683, 713, 752, 756, 782, 830, 834, 870, 945, 958, 970, 976, 980, 997, 1018, 1041, 1052, 1071, 1087, 1103, 1163, 1195, 1201, 1207, 1232, 1252, 1275, 1298, 1317, 1327, 1357, 1362, 1371, 1388, 1393, 1402, 1404, 1417, 1437, 1455, 1457, 1481, 1487, 1489, 1498, 1506, 1512, 1531, 1857, 2167, 3036, 3044, 3046, 3054, 3066, 3066, 3089, 3108, 3109, 3121, 3135, 3144, 3171, 3189, 3444, 3799
Zero-point energy: 174.8 kcal/mol
Entropy at 298.15 K (vibrations below 60 cm^-1 counted as 60): 622.8 J/(mol K)
Rotational constants (GHz): 0.739, 0.164, 0.155

C#CCCC(F)(F)c1nn([C@@H](C)CC#N)nc1F, C11H11F3N4:

Harmonic vibrations (cm^-1): 16, 38, 48, 63, 90, 114, 117, 144, 154, 197, 201, 224, 243, 270, 301, 312, 330, 350, 366, 379, 417, 431, 494, 529, 554, 601, 609, 637, 658, 685, 702, 706, 747, 783, 848, 897, 898, 921, 972, 980, 1012, 1055, 1069, 1102, 1117, 1128, 1153, 1190, 1237, 1248, 1260, 1316, 1326, 1347, 1355, 1379, 1391, 1396, 1414, 1424, 1432, 1466, 1479, 1487, 1500, 1511, 1570, 1608, 2174, 2306, 3049, 3058, 3069, 3078, 3100, 3105, 3129, 3130, 3137, 3144, 3426
Zero-point energy: 134.2 kcal/mol
Entropy at 298.15 K (vibrations below 60 cm^-1 counted as 60): 560.3 J/(mol K)
Rotational constants (GHz): 0.634, 0.319, 0.270

C#CCC[C@@H]1O[C@@H]2CC[C@@]3(C)CC[C@@H](SC)N[C@H]3N[C@@H]2C[C@H]1CO, C19H32N2O2S:

Harmonic vibrations (cm^-1): 22, 31, 51, 58, 67, 75, 85, 93, 105, 123, 136, 138, 172, 183, 196, 217, 238, 249, 265, 275, 281, 289, 314, 319, 336, 349, 352, 364, 394, 406, 416, 427, 458, 462, 488, 512, 517, 568, 598, 613, 638, 644, 660, 680, 690, 712, 740, 749, 770, 828, 836, 857, 873, 881, 906, 915, 923, 943, 950, 961, 966, 970, 978, 981, 989, 1007, 1011, 1029, 1050, 1056, 1071, 1080, 1096, 1107, 1112, 1120, 1129, 1139, 1149, 1157, 1167, 1176, 1193, 1198, 1205, 1222, 1234, 1240, 1251, 1267, 1273, 1282, 1288, 1308, 1316, 1326, 1330, 1330, 1345, 1353, 1357, 1360, 1362, 1376, 1380, 1386, 1388, 1392, 1404, 1407, 1410, 1416, 1427, 1432, 1451, 1464, 1471, 1479, 1486, 1489, 1492, 1493, 1493, 1496, 1502, 1503, 1512, 1531, 1532, 2173, 2952, 2978, 2986, 3004, 3020, 3020, 3022, 3024, 3026, 3029, 3034, 3040, 3042, 3046, 3047, 3049, 3053, 3072, 3076, 3080, 3088, 3094, 3096, 3099, 3105, 3113, 3137, 3156, 3464, 3492, 3519, 3863
Zero-point energy: 311.3 kcal/mol
Entropy at 298.15 K (vibrations below 60 cm^-1 counted as 60): 695.1 J/(mol K)
Rotational constants (GHz): 0.406, 0.110, 0.096